Computed bond lengths and angles of CC[P@@](C)c1cc([C@@H](O)c2cnc(/C=N/O)c(S)n2)cs1 (isolated molecules, atoms numbered as in the SMILES, hydrogens last):

bond	length (Å)
C1-C2	1.524
C2-P3	1.846
P3-C4	1.837
P3-C5	1.811
C5:C6	1.373
C6:C7	1.423
C7-C8	1.504
C8-O9	1.404
C8-C10	1.523
C10:C11	1.396
C11:N12	1.324
N12:C13	1.342
C13-C14	1.463
C14=N15	1.279
N15-O16	1.392
C13:C17	1.411
C17-S18	1.745
C17:N19	1.337
C7:C20	1.367
C20:S21	1.709
S21:C5	1.725
N19:C10	1.325

angle	value (degrees)
C1-C2-P3	112.0
C2-P3-C4	99.2
C2-P3-C5	100.0
C4-P3-C5	100.8
P3-C5-C6	125.1
P3-C5-S21	125.0
C6-C5-S21	109.9
C5-C6-C7	113.8
C6-C7-C8	124.5
C6-C7-C20	111.9
C8-C7-C20	123.6
C7-C8-O9	110.0
C7-C8-C10	111.5
O9-C8-C10	110.2